Acidities of C#CCN=CCCc1ccccc1, computed (isolated molecules, 298.15 K, machine-learned potential, ±0.6 kcal/mol)

| ion formed | atom | deprotonation enthalpy (kcal/mol) |
| --- | --- | --- |
| [C-]#CCN=CCCc1ccccc1 | C | 371.5 |